**Geometry and vibrations, calculated (gas phase, Å, at the energy minimum)**

**C1C[C@H]2CCC[C@]23CSCS[C@H]3C1, C11H18S2**

31
C1C[C@H]2CCC[C@]23CSCS[C@H]3C1
C 0.84 -1.12 1.67
H 1.19 0.32 -2.12
S -0.87 1.28 -2.85
C 1.36 0.21 2.19
C -0.10 0.05 -0.41
H -0.14 -1.31 2.11
C 0.71 -1.15 0.14
H 0.70 2.96 -2.18
C -1.54 -0.37 -0.10
H -0.93 3.61 -2.45
C 0.44 1.34 1.74
H 1.44 0.19 3.27
H 1.36 1.60 -0.16
H 2.37 0.39 1.80
H -2.20 -2.40 0.37
H -0.55 1.20 2.17
C -0.10 -2.37 -0.30
H -2.26 0.18 -0.72
C 0.35 1.38 0.22
C -1.57 -1.89 -0.36
S -0.69 2.80 -0.24
H 0.23 -2.73 -1.27
H -2.00 -2.10 -1.34
H 0.81 2.31 2.10
H -0.09 -0.86 -2.38
C -0.36 2.79 -2.01
H 1.72 -1.15 -0.29
H 1.48 -1.94 1.98
H 0.03 -3.19 0.40
C 0.14 0.11 -1.93
H -1.78 -0.15 0.94

Harmonic vibrations (cm^-1): 76, 96, 136, 185, 213, 233, 248, 301, 306, 334, 342, 359, 414, 445, 493, 552, 600, 689, 712, 720, 755, 779, 787, 789, 822, 847, 874, 878, 901, 912, 940, 972, 990, 1016, 1031, 1059, 1077, 1094, 1119, 1121, 1146, 1162, 1176, 1210, 1216, 1218, 1239, 1254, 1261, 1282, 1290, 1300, 1310, 1321, 1334, 1347, 1359, 1375, 1380, 1387, 1397, 1435, 1461, 1488, 1494, 1497, 1502, 1513, 1525, 2989, 3015, 3019, 3023, 3027, 3035, 3042, 3054, 3063, 3068, 3070, 3079, 3087, 3088, 3102, 3109, 3126, 3127
Zero-point energy: 719.1 kJ/mol
Entropy at 298.15 K (vibrations below 60 cm^-1 counted as 60): 443.1 J/(mol K)
Rotational constants (GHz): 0.932, 0.610, 0.435

**C1C[C@H]2CCC[C@]23CSCS[C@@H]3C1, C11H18S2**

31
C1C[C@H]2CCC[C@]23CSCS[C@@H]3C1
C 1.10 1.58 -0.64
C 0.09 0.66 0.04
H 0.46 -2.74 -0.04
S -1.99 2.57 -0.09
C -0.30 -2.28 0.59
S -1.58 0.48 -2.23
H -1.61 0.75 1.40
H 3.26 1.30 -0.73
C -2.75 1.37 -1.19
H -0.83 -3.10 1.08
H -2.10 -1.13 0.30
C 0.35 -1.38 1.63
C 2.26 -0.43 0.18
C 2.36 0.71 -0.85
H 2.19 -1.40 -0.32
C 1.00 -0.15 1.01
H -0.42 -1.06 2.34
H 2.38 0.31 -1.87
H 1.32 2.40 0.04
H -0.44 2.05 1.58
C -0.55 -0.32 -0.97
C -0.96 1.43 0.85
C -1.26 -1.49 -0.30
H 3.14 -0.48 0.83
H -1.69 -2.14 -1.07
H 1.27 0.55 1.81
H -3.36 0.67 -0.61
H 0.26 -0.73 -1.58
H 1.09 -1.93 2.20
H 0.72 2.01 -1.56
H -3.41 1.91 -1.86

Harmonic vibrations (cm^-1): 99, 104, 126, 174, 194, 227, 240, 290, 306, 348, 349, 367, 436, 450, 484, 568, 594, 648, 688, 708, 746, 772, 788, 803, 817, 844, 852, 885, 904, 935, 939, 958, 1004, 1026, 1049, 1052, 1064, 1093, 1104, 1130, 1140, 1154, 1197, 1199, 1210, 1227, 1241, 1263, 1271, 1287, 1294, 1302, 1317, 1328, 1339, 1356, 1369, 1372, 1377, 1382, 1399, 1439, 1463, 1491, 1493, 1495, 1503, 1508, 1524, 3002, 3026, 3028, 3032, 3036, 3037, 3044, 3053, 3056, 3064, 3068, 3081, 3089, 3091, 3095, 3110, 3121, 3129
Zero-point energy: 719.4 kJ/mol
Entropy at 298.15 K (vibrations below 60 cm^-1 counted as 60): 441.9 J/(mol K)
Rotational constants (GHz): 0.939, 0.558, 0.503

**C1C[C@H]2CCC[C@@]23CSCS[C@@H]3C1, C11H18S2**

31
C1C[C@H]2CCC[C@@]23CSCS[C@@H]3C1
C 0.77 -2.09 0.22
C -0.17 -2.17 1.45
H -0.77 -3.07 1.37
C -1.10 -0.94 1.60
S 2.68 -0.41 -1.00
H -2.42 0.71 -2.39
H -2.07 -1.25 1.99
H -0.38 2.39 0.23
C -2.29 0.70 -0.20
H 3.98 1.57 -0.80
C -1.24 -0.32 0.22
H -1.41 -1.17 -0.45
H -1.78 2.19 -1.72
H -0.69 -0.21 2.31
S 1.85 2.48 -0.39
C 1.24 -0.65 0.07
H -0.33 -0.40 -2.28
H 0.44 -2.28 2.35
H 0.27 -2.43 -0.68
C 0.08 0.31 -0.28
H 0.33 1.23 -2.26
C -0.33 0.55 -1.74
H -3.29 0.26 -0.23
H 1.59 -0.35 1.06
C -1.78 1.11 -1.61
H 1.63 -2.74 0.37
C 3.11 1.19 -0.27
H -2.33 1.55 0.48
H 0.58 1.55 1.44
H 3.38 1.03 0.77
C 0.41 1.66 0.37

Harmonic vibrations (cm^-1): 93, 121, 151, 188, 207, 234, 243, 261, 299, 315, 349, 382, 437, 492, 518, 533, 576, 642, 676, 727, 739, 768, 777, 791, 819, 836, 870, 885, 903, 908, 947, 974, 1002, 1030, 1040, 1058, 1063, 1103, 1120, 1135, 1153, 1170, 1189, 1204, 1214, 1216, 1247, 1254, 1268, 1270, 1293, 1302, 1310, 1320, 1328, 1339, 1360, 1362, 1371, 1397, 1437, 1447, 1470, 1490, 1497, 1507, 1511, 1518, 1526, 2982, 2987, 3035, 3041, 3045, 3047, 3051, 3052, 3053, 3065, 3075, 3089, 3092, 3102, 3108, 3113, 3128, 3132
Zero-point energy: 720.0 kJ/mol
Entropy at 298.15 K (vibrations below 60 cm^-1 counted as 60): 439.6 J/(mol K)
Rotational constants (GHz): 0.867, 0.622, 0.460

**C1C[C@H]2CCC[C@]23NC[C@@H]3C1, C10H17N**

28
C1C[C@H]2CCC[C@]23NC[C@@H]3C1
H -1.72 1.06 0.09
C -0.00 -0.19 0.78
H -2.67 -1.60 1.02
C 1.88 0.99 -0.24
H 1.90 -1.07 0.45
H -2.30 -0.24 2.11
H 0.31 2.45 0.10
C 1.08 1.93 0.68
H 1.88 1.34 -1.27
H 0.69 -2.11 -1.31
H -0.44 1.43 2.20
C -1.39 0.02 0.12
H 1.13 0.64 2.41
H -0.27 -1.46 2.44
H -0.13 0.67 -2.24
N -0.56 -1.37 1.47
H 1.79 -0.99 -2.10
C -1.53 -0.64 -1.25
C -1.93 -0.84 1.28
H 2.92 0.95 0.08
C -0.30 -0.40 -2.11
H -2.44 -0.27 -1.74
C 1.23 -0.40 -0.11
C 0.91 -1.05 -1.45
H -1.65 -1.71 -1.12
C 0.40 0.99 1.67
H 1.69 2.69 1.16
H -0.46 -0.82 -3.11

Harmonic vibrations (cm^-1): 94, 144, 181, 238, 290, 319, 371, 392, 449, 476, 508, 566, 601, 677, 742, 801, 817, 850, 855, 900, 908, 934, 941, 962, 982, 1008, 1028, 1036, 1048, 1063, 1086, 1107, 1113, 1129, 1171, 1180, 1184, 1218, 1232, 1237, 1257, 1283, 1291, 1307, 1317, 1325, 1344, 1348, 1356, 1368, 1375, 1386, 1394, 1398, 1487, 1489, 1493, 1497, 1503, 1517, 1522, 3013, 3014, 3022, 3025, 3028, 3034, 3042, 3054, 3061, 3071, 3077, 3080, 3082, 3086, 3091, 3108, 3505
Zero-point energy: 678.8 kJ/mol
Entropy at 298.15 K (vibrations below 60 cm^-1 counted as 60): 386.4 J/(mol K)
Rotational constants (GHz): 1.468, 1.313, 0.914

**C1C[C@H]2CCC[C@@]23NC[C@@H]3C1, C10H17N**

28
C1C[C@H]2CCC[C@@]23NC[C@@H]3C1
H -1.97 2.02 -0.89
H -0.76 -0.76 -2.51
C -0.75 2.15 0.90
C -0.00 -1.77 0.37
C -1.33 -0.90 -1.59
H -0.11 0.66 2.41
H 3.36 0.38 0.18
H -2.39 -0.92 -1.84
H -0.26 2.07 -1.25
H 1.84 -1.47 -1.21
H -0.31 -2.85 -1.52
H 0.91 2.08 2.34
C 0.35 1.37 1.73
H -0.60 -1.74 1.28
C -0.88 -2.21 -0.85
H 1.29 1.47 -0.10
H -0.48 3.20 0.87
C 0.41 -0.37 -0.09
C 2.42 -0.14 0.34
C -0.95 0.14 -0.55
H 2.57 -1.00 1.00
H -1.75 -2.78 -0.52
C -1.00 1.65 -0.57
C 1.17 0.69 0.67
H 0.83 -2.45 0.54
H -1.59 -0.11 0.32
N 1.67 -0.51 -0.92
H -1.70 2.09 1.44

Harmonic vibrations (cm^-1): 132, 135, 192, 212, 260, 281, 365, 435, 472, 517, 550, 571, 583, 668, 739, 769, 780, 825, 834, 873, 896, 923, 936, 954, 974, 988, 994, 1020, 1033, 1049, 1086, 1126, 1145, 1165, 1174, 1190, 1199, 1206, 1233, 1245, 1258, 1268, 1287, 1298, 1302, 1316, 1326, 1344, 1349, 1360, 1375, 1390, 1459, 1486, 1493, 1499, 1508, 1511, 1520, 1521, 1522, 2947, 3015, 3037, 3038, 3047, 3049, 3051, 3054, 3066, 3077, 3091, 3092, 3102, 3104, 3115, 3119, 3475
Zero-point energy: 679.5 kJ/mol
Entropy at 298.15 K (vibrations below 60 cm^-1 counted as 60): 385.7 J/(mol K)
Rotational constants (GHz): 1.555, 1.205, 0.861

**C1C[C@H]2CCC[C@]23OCC[C@@H]3C1, C11H18O**

30
C1C[C@H]2CCC[C@]23OCC[C@@H]3C1
C -0.67 -2.13 -0.32
C 1.68 0.88 -0.40
C 0.11 -0.20 1.09
H -2.13 2.82 -0.45
O -0.38 1.97 0.12
C 2.37 0.66 0.96
H -2.60 0.98 -1.88
H 1.34 -1.82 0.35
H -2.27 1.72 0.92
H -0.53 -3.19 -0.55
H 2.03 0.15 -1.14
H -2.62 -0.09 -0.49
C -2.05 0.69 -0.99
H 2.95 1.53 1.27
H 1.54 -0.32 2.75
H -1.69 -2.03 0.08
H 1.85 1.87 -0.81
H 0.90 1.30 2.42
C 0.19 0.69 -0.16
C -0.64 0.19 -1.35
H 3.07 -0.18 0.91
H 0.24 -2.28 1.64
C -1.79 1.87 -0.05
C 1.24 0.37 1.96
H -1.26 -1.62 -2.34
H -0.86 -0.09 1.57
C -0.52 -1.31 -1.60
C 0.32 -1.67 0.73
H 0.46 -1.52 -2.03
H -0.29 0.73 -2.23

Harmonic vibrations (cm^-1): 81, 97, 149, 180, 223, 273, 297, 349, 401, 450, 451, 486, 589, 639, 656, 720, 755, 790, 826, 835, 866, 880, 891, 921, 928, 967, 974, 991, 1024, 1040, 1045, 1066, 1083, 1087, 1100, 1133, 1165, 1172, 1182, 1219, 1235, 1245, 1257, 1262, 1272, 1291, 1294, 1304, 1316, 1336, 1344, 1363, 1374, 1379, 1385, 1386, 1392, 1400, 1479, 1489, 1491, 1493, 1504, 1510, 1517, 1537, 3017, 3018, 3019, 3028, 3036, 3038, 3052, 3054, 3065, 3066, 3067, 3070, 3079, 3093, 3095, 3107, 3117, 3122
Zero-point energy: 723.6 kJ/mol
Entropy at 298.15 K (vibrations below 60 cm^-1 counted as 60): 409.0 J/(mol K)
Rotational constants (GHz): 1.278, 1.069, 0.776